**Vibrations, calculated (isolated molecules, harmonic)**

CC/C=C/C=C/B(O)O, C6H11BO2

Vibrational wavenumbers, cm⁻¹: 40, 67, 85, 93, 189, 196, 236, 263, 311, 404, 438, 503, 507, 549, 561, 654, 782, 818, 843, 888, 923, 977, 1011, 1031, 1035, 1038, 1095, 1133, 1163, 1234, 1278, 1310, 1330, 1335, 1356, 1402, 1414, 1422, 1490, 1506, 1514, 1652, 1700, 3029, 3039, 3076, 3112, 3116, 3122, 3129, 3138, 3149, 3864, 3897
Zero-point energy: 439 kJ/mol
Entropy at 298.15 K (vibrations below 60 cm^-1 counted as 60): 426.5 J/(mol K)
Rotational constants (GHz): 6.023, 0.458, 0.439

CC/C=C\C=C/B(O)O, C6H11BO2

Vibrational wavenumbers, cm⁻¹: 29, 41, 48, 128, 199, 233, 257, 291, 308, 432, 463, 512, 535, 585, 657, 692, 769, 779, 806, 832, 884, 1005, 1014, 1024, 1035, 1043, 1048, 1097, 1158, 1244, 1285, 1304, 1317, 1343, 1402, 1413, 1432, 1484, 1497, 1506, 1515, 1626, 1687, 3037, 3038, 3094, 3109, 3118, 3121, 3140, 3158, 3210, 3852, 3896
Zero-point energy: 441 kJ/mol
Entropy at 298.15 K (vibrations below 60 cm^-1 counted as 60): 422.1 J/(mol K)
Rotational constants (GHz): 4.872, 0.576, 0.536

CC/C=C\C=C\CC#N, C8H11N

Vibrational wavenumbers, cm⁻¹: 30, 48, 84, 152, 175, 185, 239, 298, 330, 357, 406, 498, 601, 661, 740, 801, 830, 879, 892, 965, 978, 1016, 1033, 1044, 1077, 1098, 1178, 1239, 1257, 1292, 1304, 1336, 1350, 1367, 1413, 1450, 1474, 1497, 1506, 1516, 1664, 1715, 2302, 3038, 3041, 3046, 3081, 3095, 3118, 3122, 3140, 3161, 3161, 3178
Zero-point energy: 445 kJ/mol
Entropy at 298.15 K (vibrations below 60 cm^-1 counted as 60): 419.2 J/(mol K)
Rotational constants (GHz): 2.665, 0.743, 0.607

CC/C=C\C=C/CO, C7H12O

Vibrational wavenumbers, cm⁻¹: 28, 42, 55, 167, 210, 239, 277, 296, 330, 434, 509, 564, 642, 754, 801, 818, 878, 943, 987, 993, 1015, 1041, 1058, 1096, 1100, 1171, 1217, 1265, 1283, 1303, 1339, 1356, 1394, 1412, 1423, 1479, 1498, 1506, 1515, 1520, 1649, 1703, 3038, 3040, 3053, 3095, 3098, 3119, 3121, 3143, 3159, 3178, 3184, 3834
Zero-point energy: 463 kJ/mol
Entropy at 298.15 K (vibrations below 60 cm^-1 counted as 60): 407.4 J/(mol K)
Rotational constants (GHz): 5.834, 0.690, 0.685

CC/C=C\C=C\CO, C7H12O

Vibrational wavenumbers, cm⁻¹: 30, 51, 110, 140, 179, 233, 274, 307, 326, 422, 466, 537, 610, 764, 801, 857, 882, 949, 977, 1015, 1030, 1045, 1080, 1097, 1120, 1175, 1212, 1264, 1292, 1303, 1327, 1347, 1365, 1412, 1420, 1452, 1496, 1506, 1513, 1515, 1662, 1710, 3020, 3038, 3039, 3092, 3093, 3118, 3122, 3139, 3150, 3157, 3164, 3838
Zero-point energy: 462 kJ/mol
Entropy at 298.15 K (vibrations below 60 cm^-1 counted as 60): 406.7 J/(mol K)
Rotational constants (GHz): 5.668, 0.662, 0.630

CC/C=C/C=C\F, C6H9F

Vibrational wavenumbers, cm⁻¹: 52, 123, 139, 166, 225, 300, 389, 451, 520, 705, 769, 793, 856, 918, 922, 998, 1005, 1046, 1095, 1128, 1189, 1244, 1279, 1317, 1332, 1362, 1413, 1426, 1490, 1506, 1513, 1671, 1722, 3029, 3038, 3077, 3115, 3122, 3129, 3169, 3190, 3236
Zero-point energy: 354 kJ/mol
Entropy at 298.15 K (vibrations below 60 cm^-1 counted as 60): 369.6 J/(mol K)
Rotational constants (GHz): 8.470, 0.931, 0.886